Calculated vibrations (gas phase, harmonic):

C#CN(C1CCC1)[C@](CSC)(O[C@@H]1CCC[C@H]2C[C@H]21)S(N)(=O)=O, C16H26N2O3S2

Frequencies (harmonic, cm-1): 27, 37, 47, 61, 70, 75, 84, 100, 113, 118, 124, 149, 171, 185, 193, 208, 214, 239, 251, 260, 265, 272, 297, 328, 344, 361, 364, 391, 410, 412, 436, 454, 478, 490, 501, 520, 572, 587, 591, 621, 652, 680, 700, 730, 753, 759, 771, 790, 804, 825, 842, 853, 863, 888, 914, 920, 922, 930, 949, 961, 969, 982, 990, 1005, 1016, 1030, 1046, 1057, 1060, 1075, 1082, 1110, 1115, 1132, 1132, 1143, 1160, 1187, 1193, 1200, 1206, 1210, 1234, 1237, 1251, 1254, 1257, 1266, 1272, 1287, 1293, 1299, 1317, 1344, 1354, 1358, 1375, 1388, 1394, 1406, 1412, 1422, 1429, 1450, 1477, 1480, 1490, 1493, 1498, 1501, 1503, 1511, 1520, 1608, 2183, 3025, 3029, 3030, 3041, 3052, 3057, 3069, 3071, 3073, 3073, 3090, 3098, 3113, 3128, 3134, 3144, 3145, 3152, 3157, 3161, 3161, 3184, 3223, 3464, 3470, 3598
Zero-point energy: 11.191 eV
Entropy at 298.15 K (vibrations below 60 cm^-1 counted as 60): 687.3 J/(mol K)
Rotational constants (GHz): 0.261, 0.225, 0.159

C#CN([C@H]1CCCN[C@H]1C(C)(C)C)S(=O)(=O)[C@H]1CCCCCCO1, C18H32N2O3S

Frequencies (harmonic, cm-1): 19, 31, 47, 59, 72, 94, 103, 126, 136, 146, 160, 176, 177, 190, 212, 228, 232, 242, 267, 274, 286, 292, 296, 308, 320, 333, 349, 353, 379, 384, 398, 417, 438, 447, 454, 469, 488, 504, 519, 531, 543, 564, 589, 608, 657, 678, 743, 750, 763, 774, 778, 811, 834, 863, 869, 892, 901, 905, 921, 936, 944, 951, 955, 963, 985, 1008, 1009, 1028, 1029, 1050, 1058, 1060, 1081, 1098, 1103, 1132, 1133, 1146, 1152, 1172, 1184, 1195, 1200, 1218, 1239, 1245, 1248, 1262, 1280, 1290, 1290, 1293, 1309, 1313, 1326, 1338, 1369, 1371, 1374, 1375, 1382, 1387, 1389, 1391, 1395, 1396, 1398, 1401, 1402, 1405, 1420, 1425, 1428, 1484, 1484, 1486, 1487, 1488, 1491, 1494, 1494, 1496, 1502, 1503, 1505, 1514, 1520, 1527, 1533, 2182, 2977, 3016, 3017, 3021, 3023, 3024, 3026, 3031, 3036, 3042, 3042, 3052, 3064, 3069, 3072, 3075, 3077, 3082, 3085, 3088, 3090, 3094, 3095, 3101, 3105, 3124, 3129, 3133, 3134, 3137, 3465, 3538
Zero-point energy: 13.426 eV
Entropy at 298.15 K (vibrations below 60 cm^-1 counted as 60): 687.3 J/(mol K)
Rotational constants (GHz): 0.384, 0.165, 0.138

C#CN([C@H]1CCCN[C@@H]1C(C)(C)C)S(=O)(=O)[C@H]1CCCCCCO1, C18H32N2O3S

Frequencies (harmonic, cm-1): 23, 35, 40, 55, 70, 87, 92, 111, 122, 128, 141, 154, 198, 204, 214, 229, 242, 254, 275, 278, 284, 293, 306, 325, 330, 334, 356, 368, 377, 381, 395, 410, 429, 436, 449, 465, 483, 494, 502, 520, 529, 560, 565, 582, 596, 676, 732, 753, 760, 780, 794, 811, 864, 871, 880, 886, 900, 908, 946, 949, 949, 957, 964, 973, 984, 998, 1022, 1029, 1036, 1044, 1049, 1060, 1082, 1114, 1123, 1125, 1143, 1152, 1165, 1175, 1185, 1187, 1199, 1202, 1235, 1238, 1252, 1259, 1265, 1279, 1285, 1296, 1308, 1309, 1330, 1332, 1355, 1360, 1369, 1376, 1380, 1384, 1386, 1388, 1390, 1397, 1400, 1402, 1405, 1411, 1414, 1419, 1433, 1482, 1483, 1487, 1488, 1491, 1493, 1494, 1497, 1499, 1503, 1503, 1506, 1516, 1517, 1525, 1531, 2192, 3002, 3013, 3016, 3024, 3026, 3027, 3028, 3029, 3031, 3036, 3042, 3043, 3055, 3058, 3068, 3071, 3071, 3074, 3086, 3087, 3093, 3096, 3097, 3101, 3107, 3108, 3110, 3114, 3143, 3150, 3470, 3508
Zero-point energy: 13.415 eV
Entropy at 298.15 K (vibrations below 60 cm^-1 counted as 60): 692.2 J/(mol K)
Rotational constants (GHz): 0.388, 0.154, 0.144

C#CN([C@H]1CCCN[C@@H]1C(C)(C)C)S(=O)(=O)[C@@H]1CCCCCCO1, C18H32N2O3S

Frequencies (harmonic, cm-1): 20, 38, 48, 68, 77, 82, 105, 111, 124, 127, 141, 157, 183, 199, 207, 218, 239, 247, 263, 272, 284, 292, 308, 320, 331, 335, 359, 367, 378, 383, 396, 409, 435, 442, 448, 465, 483, 494, 509, 520, 534, 560, 563, 578, 600, 675, 733, 753, 759, 781, 794, 811, 863, 870, 878, 886, 901, 908, 938, 948, 951, 956, 965, 973, 983, 998, 1003, 1028, 1036, 1043, 1048, 1059, 1082, 1114, 1125, 1126, 1144, 1150, 1165, 1170, 1177, 1188, 1198, 1201, 1235, 1238, 1252, 1260, 1267, 1279, 1284, 1297, 1308, 1310, 1333, 1333, 1354, 1359, 1370, 1375, 1380, 1383, 1387, 1388, 1390, 1399, 1399, 1402, 1402, 1409, 1412, 1420, 1431, 1480, 1483, 1486, 1488, 1489, 1490, 1492, 1496, 1500, 1502, 1503, 1504, 1513, 1516, 1523, 1528, 2191, 3010, 3011, 3020, 3024, 3026, 3026, 3028, 3029, 3029, 3036, 3039, 3043, 3052, 3060, 3067, 3070, 3074, 3075, 3086, 3089, 3092, 3092, 3094, 3102, 3105, 3107, 3112, 3118, 3143, 3172, 3469, 3503
Zero-point energy: 13.412 eV
Entropy at 298.15 K (vibrations below 60 cm^-1 counted as 60): 691.2 J/(mol K)
Rotational constants (GHz): 0.355, 0.169, 0.151

C#CN(C=O)Cc1snnc1S(=O)(=O)CF, C7H6FN3O3S2

Frequencies (harmonic, cm-1): 17, 28, 36, 63, 86, 129, 133, 154, 167, 183, 221, 259, 303, 315, 347, 370, 397, 422, 444, 519, 539, 548, 559, 570, 604, 629, 689, 699, 729, 773, 809, 868, 915, 959, 1028, 1033, 1113, 1164, 1184, 1206, 1251, 1276, 1296, 1302, 1357, 1369, 1389, 1403, 1431, 1469, 1482, 1524, 1750, 2214, 3053, 3076, 3106, 3160, 3177, 3469
Zero-point energy: 3.767 eV
Entropy at 298.15 K (vibrations below 60 cm^-1 counted as 60): 533.2 J/(mol K)
Rotational constants (GHz): 0.653, 0.368, 0.279

C#CN(CCN(C)c1cnn(C)n1)C(=O)OC, C10H15N5O2

Frequencies (harmonic, cm-1): 34, 48, 68, 70, 90, 91, 114, 138, 144, 162, 165, 189, 193, 223, 253, 287, 345, 349, 373, 399, 431, 447, 498, 524, 538, 562, 591, 645, 650, 674, 722, 756, 774, 802, 820, 877, 924, 986, 1017, 1022, 1053, 1077, 1096, 1147, 1150, 1161, 1184, 1191, 1204, 1230, 1253, 1281, 1319, 1323, 1378, 1386, 1390, 1406, 1421, 1444, 1451, 1458, 1463, 1476, 1483, 1489, 1490, 1497, 1498, 1508, 1522, 1534, 1605, 1777, 2207, 3013, 3050, 3060, 3068, 3073, 3090, 3115, 3122, 3142, 3143, 3156, 3180, 3183, 3283, 3473
Zero-point energy: 7.048 eV
Entropy at 298.15 K (vibrations below 60 cm^-1 counted as 60): 565.2 J/(mol K)
Rotational constants (GHz): 0.550, 0.517, 0.440